Distorted molecules: calculated forces (nN, ±0.014) and positions (pm); atoms in the order of the SMILES, hydrogens last

C=CCCN(C=O)Cc1ccc(C(F)(F)F)cc1

Energy above the relaxed shape: 107 zJ

| atom | Fx (nN) | Fy (nN) | Fz (nN) | x (pm) | y (pm) | z (pm) |
| --- | --- | --- | --- | --- | --- | --- |
| C1 | -9.209 | -7.080 | -13.325 | -35.0 | 15.7 | 243.7 |
| C2 | 4.457 | 0.222 | 2.931 | -164.8 | 44.3 | 198.1 |
| C3 | 0.566 | -0.217 | 0.162 | -239.5 | -17.7 | 84.4 |
| C4 | 0.053 | 0.100 | 0.029 | -278.3 | 84.3 | -22.8 |
| N5 | 0.014 | 0.055 | -0.012 | -165.8 | 148.9 | -87.5 |
| C6 | 0.000 | -0.045 | -0.002 | -134.1 | 277.9 | -60.7 |
| O7 | -0.005 | -0.002 | -0.006 | -40.0 | 338.0 | -109.1 |
| C8 | 0.006 | -0.027 | -0.009 | -85.7 | 75.5 | -184.5 |
| C9 | 0.005 | -0.008 | 0.013 | 30.5 | 0.4 | -124.1 |
| C10 | 0.034 | 0.026 | 0.018 | 34.1 | -138.6 | -126.1 |
| C11 | -0.048 | -0.070 | -0.012 | 140.2 | -208.0 | -68.7 |
| C12 | 0.031 | 0.016 | -0.007 | 243.5 | -137.3 | -9.0 |
| C13 | 0.022 | -0.003 | 0.028 | 360.5 | -209.0 | 51.2 |
| F14 | -0.010 | -0.010 | -0.026 | 393.8 | -158.1 | 170.5 |
| F15 | 0.000 | 0.002 | 0.004 | 336.5 | -339.3 | 68.9 |
| F16 | -0.012 | 0.007 | 0.006 | 469.6 | -199.5 | -26.3 |
| C17 | -0.005 | 0.037 | -0.014 | 241.9 | 2.1 | -7.6 |
| C18 | 0.007 | 0.018 | -0.008 | 135.9 | 70.5 | -65.0 |
| H19 | 4.787 | 4.780 | 8.134 | 9.1 | 57.9 | 316.6 |
| H20 | -0.346 | 2.147 | 2.178 | 13.1 | -67.3 | 180.6 |
| H21 | -0.377 | 0.105 | -0.121 | -216.0 | 122.6 | 253.0 |
| H22 | 0.002 | -0.038 | -0.047 | -180.0 | -97.8 | 40.5 |
| H23 | 0.055 | 0.026 | 0.052 | -332.2 | -62.7 | 121.0 |
| H24 | 0.009 | -0.015 | -0.004 | -339.3 | 162.7 | 22.3 |
| H25 | 0.001 | -0.029 | 0.022 | -339.3 | 35.9 | -99.4 |
| H26 | -0.017 | 0.014 | 0.011 | -203.7 | 324.4 | 10.4 |
| H27 | 0.009 | 0.014 | -0.001 | -151.7 | 5.9 | -236.4 |
| H28 | -0.014 | -0.003 | 0.014 | -48.5 | 148.5 | -256.3 |
| H29 | -0.010 | -0.008 | -0.002 | -46.7 | -193.8 | -172.4 |
| H30 | 0.005 | 0.025 | -0.002 | 142.0 | -316.0 | -69.8 |
| H31 | -0.010 | -0.012 | -0.010 | 323.0 | 56.4 | 38.8 |
| H32 | 0.002 | -0.027 | 0.008 | 133.4 | 178.6 | -64.2 |

CCC[C@](O)(C#N)c1ccc(C(F)(F)F)cc1

Energy above the relaxed shape: 278 zJ

| atom | Fx (nN) | Fy (nN) | Fz (nN) | x (pm) | y (pm) | z (pm) |
| --- | --- | --- | --- | --- | --- | --- |
| C1 | 0.028 | -0.018 | 0.055 | -136.8 | 282.3 | 211.0 |
| C2 | -0.005 | 0.010 | -0.007 | -58.6 | 155.5 | 179.7 |
| C3 | 0.296 | -0.279 | 0.236 | -151.5 | 36.5 | 161.7 |
| C4 | 1.569 | -0.962 | 2.479 | -80.6 | -95.7 | 131.0 |
| O5 | 0.585 | 0.337 | 0.267 | -183.5 | -192.9 | 122.3 |
| C6 | -27.325 | 10.520 | -34.691 | 17.6 | -133.2 | 254.5 |
| N7 | 24.724 | -9.423 | 31.275 | 79.1 | -156.5 | 332.1 |
| C8 | 0.168 | -0.164 | 0.380 | -1.7 | -87.3 | 1.2 |
| C9 | -0.004 | -0.001 | 0.063 | 137.2 | -77.0 | -1.6 |
| C10 | -0.047 | 0.021 | -0.048 | 204.0 | -64.6 | -122.7 |
| C11 | 0.011 | -0.006 | 0.061 | 131.8 | -62.5 | -241.6 |
| C12 | -0.059 | 0.008 | -0.036 | 206.7 | -51.1 | -371.1 |
| F13 | 0.012 | -0.027 | 0.001 | 276.8 | -162.2 | -397.3 |
| F14 | 0.020 | -0.003 | 0.020 | 125.2 | -30.5 | -474.9 |
| F15 | 0.025 | 0.023 | -0.002 | 294.3 | 49.9 | -368.3 |
| C16 | 0.002 | 0.017 | -0.046 | -6.7 | -73.3 | -239.9 |
| C17 | -0.011 | -0.015 | 0.088 | -73.1 | -85.5 | -118.6 |
| H18 | -0.028 | 0.008 | -0.025 | -206.0 | 306.2 | 130.3 |
| H19 | 0.008 | 0.008 | -0.025 | -194.9 | 270.6 | 302.5 |
| H20 | -0.004 | -0.001 | -0.005 | -70.1 | 367.2 | 224.3 |
| H21 | 0.003 | -0.011 | 0.004 | 12.0 | 135.0 | 260.4 |
| H22 | -0.007 | -0.001 | 0.008 | 0.5 | 170.0 | 89.0 |
| H23 | 0.029 | -0.035 | 0.014 | -220.5 | 54.1 | 78.9 |
| H24 | -0.016 | 0.021 | -0.011 | -211.4 | 20.9 | 251.6 |
| H25 | 0.007 | -0.011 | -0.036 | -144.0 | -277.4 | 99.4 |
| H26 | -0.019 | -0.005 | -0.027 | 193.7 | -79.0 | 90.6 |
| H27 | 0.036 | -0.002 | -0.001 | 311.7 | -56.3 | -124.7 |
| H28 | 0.020 | -0.007 | 0.025 | -62.3 | -71.8 | -332.4 |
| H29 | -0.015 | -0.001 | -0.015 | -180.8 | -94.6 | -116.5 |